Calculated positions (Å) and forces (eV/Å, ±0.009), a distorted molecule. Atoms in the order of the SMILES, hydrogens last

**N#C[C@@H](C[C@@H]1CO1)C(N)=O**

Energy above the relaxed shape: 1.75 eV

atom x y z Fx Fy Fz
N1 -1.20 -2.05 1.25 1.58 7.20 -1.91
C2 -0.95 -0.86 0.98 -2.58 -11.42 2.96
C3 -0.72 0.46 0.80 0.72 5.79 0.32
C4 0.85 0.73 0.63 -2.29 1.95 5.34
C5 1.43 0.06 -0.44 -1.46 -0.82 -3.95
C6 1.97 -1.27 -0.35 -0.09 -2.15 3.51
O7 2.78 -0.12 -0.36 2.68 0.05 -0.77
C8 -1.53 1.09 -0.41 1.69 -3.77 1.82
N9 -2.39 0.22 -0.96 -1.86 3.01 -3.20
O10 -1.20 2.15 -0.80 -0.14 2.76 -1.07
H11 -1.11 1.09 1.72 0.86 -1.36 -1.52
H12 0.95 1.85 0.59 0.14 -1.27 0.03
H13 1.31 0.30 1.62 -0.69 1.10 -1.68
H14 1.01 0.32 -1.43 0.54 0.11 0.29
H15 1.94 -1.77 0.69 -0.05 0.85 -1.72
H16 2.02 -2.02 -1.11 0.13 0.30 -0.78
H17 -2.50 -0.73 -0.74 -0.02 -1.14 0.60
H18 -2.88 0.62 -1.81 0.83 -1.18 1.71